## Tautomeric equilibria, calculated (gas phase, 298.15 K, ±0.4 to 1 kcal/mol)

tautomer A: tautomer B; ΔH (A to B) (kcal/mol); ΔG (A to B) (kcal/mol)
C=C(O)OCOC(=O)NC: CNC(=O)OCOC(C)=O; -25.3; -26.1
C=C(O)OCOC(O)=NC: CNC(=O)OCOC(C)=O; -46.3; -47.5
CN=C(O)OCOC(C)=O: CNC(=O)OCOC(C)=O; -19.7; -20.0
C#Cc1ncc(OC)[nH]1: C#Cc1nc(OC)c[nH]1; -2.7; -2.9
CC(O)=Nc1ccc(C2CC2)nc1: CC(=O)Nc1ccc(C2CC2)nc1; -9.6; -10.2
C=C(O)Nc1ccc(C2CC2)nc1: CC(=O)Nc1ccc(C2CC2)nc1; -25.8; -26.5
CCOC(O)=C(N)C(C)(C)C: CCOC(=O)C(N)C(C)(C)C; -25.8; -25.9
CCOC(O)C(=N)C(C)(C)C: CCOC(=O)C(N)C(C)(C)C; -20.6; -20.7
CCc1cnc(C2CC2)[nH]1: CCc1c[nH]c(C2CC2)n1; -1.1; -1.0
C=C(O)N1CC(S)CC1=O: CC(=O)N1CC(S)CC1=O; -17.0; -17.7
CC(=O)N1CC(S)C=C1O: CC(=O)N1CC(S)CC1=O; -16.7; -16.9
C=C(O)N1CC(S)C=C1O: CC(=O)N1CC(S)CC1=O; -43.7; -44.1
OC=C1C=c2cccc(-c3ccccc3)c2=N1: O=Cc1cc2cccc(-c3ccccc3)c2[nH]1; -24.7; -24.9
O=CC1C=c2cccc(-c3ccccc3)c2=N1: O=Cc1cc2cccc(-c3ccccc3)c2[nH]1; -36.1; -35.4
COC(=O)C=C1C=C(Br)NC(N(C)C2CCCCC2)=C1B(O)O: COC(=O)Cc1cc(Br)nc(N(C)C2CCCCC2)c1B(O)O; -27.8; -25.9
COC(O)=Cc1cc(Br)nc(N(C)C2CCCCC2)c1B(O)O: COC(=O)Cc1cc(Br)nc(N(C)C2CCCCC2)c1B(O)O; -30.2; -29.3
OCCC1C=CC=C(O)C1: O=C1C=CCC(CCO)C1; -11.0; -11.0
O=C1CC=CC(CCO)C1: O=C1C=CCC(CCO)C1; -3.3; -4.0
OCCC1C=CCC(O)=C1: O=C1C=CCC(CCO)C1; -11.7; -11.2
OCCC1C=C(O)C=CC1: O=C1C=CCC(CCO)C1; -12.3; -12.5
S=C1CC(C2CCC2)=NO1: Sc1cc(C2CCC2)no1; -5.0; -5.5
S=c1cc(C2CCC2)[nH]o1: Sc1cc(C2CCC2)no1; -8.9; -9.8
CC(O)=NN1CCC(F)C=C1O: CC(=O)NN1CCC(F)CC1=O; -26.9; -27.9
C=C(O)NN1CCC(F)CC1=O: CC(=O)NN1CCC(F)CC1=O; -23.2; -24.5
CC(O)=NN1CCC(F)CC1=O: CC(=O)NN1CCC(F)CC1=O; -5.3; -6.7
C=C(O)NN1CCC(F)C=C1O: CC(=O)NN1CCC(F)CC1=O; -40.9; -42.2
C=C(C)C1=CC(O)=CC(=C(N)O)C1: CC(C)c1cc(O)cc(C(N)=O)c1; -48.1; -47.9
CC(C)=C1C=C(C(N)=O)C=C(O)C1: CC(C)c1cc(O)cc(C(N)=O)c1; -25.5; -24.0
C=C(C)C1=CC(C(N)=O)CC(O)=C1: CC(C)c1cc(O)cc(C(N)=O)c1; -31.1; -30.8
C=C(C)C1=CC(=O)CC(C(N)=O)C1: CC(C)c1cc(O)cc(C(N)=O)c1; -18.8; -18.4